Computed enthalpies of isomers of C9H7N3O2 (isolated molecules, 298.15 K, ±0.6 kcal/mol)

isomer: relative enthalpy (kcal/mol)
Nc1ccc(C(=O)O)c2nnccc12: 0.0
COC(=O)c1ncnc2ccncc12: 2.5
O=C(Nc1cocn1)c1ccncc1: 3.5
O=C(Oc1ccccc1)c1nnc[nH]1: 9.0
Cc1cccc2nc([N+](=O)[O-])ncc12: 59.8